Calculated conformers of CS[C@H](N)C(=O)NC1CCCC1 (isolated molecules, atoms numbered as in the SMILES, hydrogens last, ±0.004 eV)

conformer: shape | relative energy (eV)
- 1: C1-S2-C3-N4 59°; S2-C3-N4-H17 85°; S2-C3-C5-O6 146°; C3-C5-N7-C8 -180°; C5-N7-C8-C9 -82°; hydrogen bond N4-H···O6 2.13 Å | 0.000
- 2: C1-S2-C3-N4 65°; S2-C3-N4-H17 -88°; S2-C3-C5-O6 100°; C3-C5-N7-C8 169°; C5-N7-C8-C9 -70° | 0.004
- 3: C1-S2-C3-N4 58°; S2-C3-N4-H17 84°; S2-C3-C5-O6 150°; C3-C5-N7-C8 -176°; C5-N7-C8-C9 85°; hydrogen bond N4-H···O6 2.14 Å | 0.010
- 4: C1-S2-C3-N4 -165°; S2-C3-N4-H17 173°; S2-C3-C5-O6 -84°; C3-C5-N7-C8 -171°; C5-N7-C8-C9 82° | 0.061
- 5: C1-S2-C3-N4 -166°; S2-C3-N4-H17 -47°; S2-C3-C5-O6 -51°; C3-C5-N7-C8 175°; C5-N7-C8-C9 -79° | 0.083